Calculated positions (Å), relaxed positions (Å), forces (eV/Å, ±0.009) and work on the way back, half of force times distance (eV), distorted molecules. Atoms in the order of the SMILES, hydrogens last

## CC(=O)C[C@H](O)[C@H](O)CCO

atom x y z x0 y0 z0 Fx Fy Fz work
C1 -1.903 2.772 0.603 -1.947 2.733 0.544 -5.366 1.457 -6.744 0.289
C2 -1.462 1.881 -0.506 -1.404 1.846 -0.537 4.500 0.910 0.055 0.114
O3 -2.106 1.100 -1.132 -2.126 1.116 -1.192 -1.326 -0.671 -0.505 0.023
C4 0.189 1.977 -0.822 0.088 1.887 -0.780 -4.810 -1.913 -0.504 0.318
C5 0.613 0.553 -1.213 0.663 0.511 -1.106 2.360 -0.412 2.402 0.196
O6 0.199 0.054 -2.423 0.195 0.026 -2.349 -1.314 -0.081 -0.799 -0.026
C7 0.405 -0.540 -0.081 0.371 -0.503 -0.003 -3.442 0.163 2.085 0.143
O8 0.403 0.153 1.272 0.621 0.140 1.240 1.883 -1.505 -0.844 0.229
C9 1.242 -1.921 -0.135 1.213 -1.756 -0.182 0.351 6.500 -3.406 0.611
C10 0.736 -3.005 0.629 0.762 -2.905 0.692 -1.296 0.816 3.913 0.147
O11 0.808 -2.590 2.099 0.877 -2.495 2.060 5.337 19.106 -17.756 1.438
H12 -1.728 3.800 0.327 -1.613 3.759 0.388 0.714 0.281 0.350 0.046
H13 -1.553 2.435 1.424 -1.534 2.400 1.498 2.460 -1.787 5.789 0.269
H14 -3.030 2.684 0.513 -3.032 2.687 0.566 1.025 0.063 0.852 0.022
H15 0.208 2.616 -1.692 0.263 2.546 -1.634 0.591 0.359 -0.068 0.002
H16 0.633 2.313 0.072 0.595 2.310 0.085 0.878 0.523 0.650 -0.013
H17 1.702 0.718 -1.254 1.746 0.611 -1.202 0.064 -0.657 -0.411 0.026
H18 -0.779 0.009 -2.371 -0.765 0.135 -2.325 0.724 0.125 -0.095 0.011
H19 -0.705 -0.804 0.054 -0.691 -0.777 -0.074 1.202 -0.135 -1.694 0.115
H20 0.662 -0.627 1.812 0.686 -0.560 1.901 -0.364 0.970 0.180 0.036
H21 1.179 -2.050 -1.248 1.145 -2.068 -1.225 0.203 -0.653 0.894 0.013
H22 2.232 -1.445 0.041 2.255 -1.515 0.034 -0.010 -1.486 0.379 0.051
H23 1.364 -3.808 0.476 1.383 -3.785 0.515 0.911 -2.164 -0.034 -0.017
H24 -0.314 -3.189 0.431 -0.277 -3.159 0.465 -0.011 -0.285 -0.253 -0.009
H25 0.657 -3.152 2.560 0.522 -3.183 2.623 -5.263 -19.523 15.563 1.148

Sum of the work: 5.180 eV. Energy above the relaxed shape: 4.736 eV

## CC(C)[C@H]1O[C@H]1c1ccc(N)cc1

atom x y z x0 y0 z0 Fx Fy Fz work
C1 1.040 -0.557 -2.616 1.065 -0.551 -2.479 -1.979 -2.597 5.616 0.352
C2 -0.502 0.054 -2.221 -0.329 -0.085 -2.076 8.714 -8.811 7.364 1.900
C3 -1.446 -0.214 -3.027 -1.336 -0.282 -3.202 -6.349 -3.966 -15.102 1.107
C4 -0.333 1.245 -1.709 -0.272 1.363 -1.684 2.666 11.902 2.434 0.814
O5 -1.404 1.828 -0.975 -1.376 1.894 -0.944 -0.437 0.591 -0.186 0.011
C6 -0.205 1.794 -0.229 -0.104 1.818 -0.295 0.468 -0.571 -1.182 0.056
C7 -0.179 0.844 0.936 0.022 0.886 0.854 8.172 3.502 -1.581 0.960
C8 -1.144 0.044 1.239 -1.049 0.113 1.294 0.420 -4.744 5.041 -0.005
C9 -0.948 -0.940 2.316 -0.902 -0.759 2.365 9.866 7.359 -4.435 0.784
C10 0.375 -0.839 3.016 0.322 -0.878 3.023 -3.238 -3.444 1.507 0.158
N11 0.399 -1.815 4.085 0.488 -1.803 4.058 23.642 6.911 -9.722 1.225
C12 1.530 -0.107 2.728 1.396 -0.098 2.588 -3.883 2.595 -5.521 0.658
C13 1.253 0.766 1.509 1.241 0.775 1.521 0.229 0.136 1.069 0.006
H14 1.551 -0.021 -3.275 1.435 0.024 -3.330 1.440 2.489 -3.399 0.066
H15 1.734 -0.365 -1.626 1.770 -0.435 -1.656 -1.895 -0.919 -2.077 0.029
H16 1.063 -1.682 -2.913 1.051 -1.601 -2.769 -0.344 2.039 0.698 0.135
H17 -0.896 -0.673 -1.229 -0.654 -0.658 -1.206 1.557 1.586 -1.716 0.181
H18 -1.492 -1.292 -3.538 -1.413 -1.334 -3.475 0.231 1.727 1.912 0.033
H19 -2.454 0.075 -3.013 -2.324 0.069 -2.905 -1.130 0.810 1.018 -0.021
H20 -1.123 0.244 -4.295 -1.033 0.273 -4.092 -0.796 -0.426 3.093 0.272
H21 0.232 2.161 -2.569 0.080 2.032 -2.467 -1.723 -2.688 2.323 0.423
H22 0.335 2.792 -0.072 0.368 2.785 -0.152 -0.864 -1.499 -0.453 0.009
H23 -2.021 0.114 0.772 -2.002 0.206 0.794 -3.447 0.241 -1.714 -0.041
H24 -1.718 -1.293 2.685 -1.744 -1.355 2.694 -6.799 -4.195 3.753 0.235
H25 -0.251 -2.003 4.475 -0.362 -2.032 4.545 -18.629 -5.102 11.208 1.500
H26 1.376 -1.700 4.736 1.225 -1.571 4.703 -4.143 -0.586 -2.270 0.312
H27 2.440 -0.138 3.236 2.353 -0.179 3.088 1.140 -0.162 0.689 -0.097
H28 2.162 1.491 0.996 2.083 1.378 1.204 -2.893 -2.179 1.636 0.408

Sum of the work: 11.470 eV. Energy above the relaxed shape: 11.474 eV